## Calculated geometry (gas phase, Å, at the energy minimum)

### O=C(Nc1cccc2nccnc12)[C@@H]1CCC[C@H]2CCOC[C@H]21, C18H21N3O2

Rotational constants (GHz): 0.514, 0.161, 0.135

44
O=C(Nc1cccc2nccnc12)[C@@H]1CCC[C@H]2CCOC[C@H]21
H 0.6905 -4.3383 -1.7710
C -3.4823 -0.7392 -0.5297
C -1.8599 -2.4054 -1.1987
H 1.4069 2.8951 4.0073
H 1.1828 2.3413 -1.7214
H 3.4341 -0.3282 -1.4998
H 4.2886 1.1370 0.3771
C -2.8520 -3.0795 -1.9474
C -2.1892 -1.2112 -0.4860
C 2.9231 0.5812 -1.1904
C -4.1708 -2.5740 -1.9784
H -5.4667 -1.0373 -1.2935
H 2.7582 3.0094 0.2736
H 0.8594 0.0862 1.4490
N -1.1332 -0.6240 0.2053
H -4.9129 -3.1060 -2.5547
H -0.8309 2.1511 2.8158
N -0.5842 -2.8641 -1.1333
H 3.2387 1.3974 -1.8532
H 0.2061 0.9232 3.5267
H 3.3733 2.9358 2.5145
C 2.5518 2.2546 2.2899
H 0.9558 3.6766 2.5115
C 0.2424 0.9841 1.3713
H -3.7372 0.1581 0.0076
C 3.2247 0.9196 0.2562
C -0.3218 -3.9570 -1.8094
C -4.4608 -1.4326 -1.2793
O -2.1198 1.2654 1.0178
H -0.2457 -1.0844 0.0533
H -0.2261 1.3302 -1.3780
C -1.3094 -4.6292 -2.5662
C -1.1298 0.5700 0.8720
C 0.8061 1.5247 -1.0913
O 1.5364 0.3440 -1.3714
C 1.2565 2.7195 2.9421
C 2.3941 2.1010 0.7649
H 2.8268 1.2866 2.7201
C 0.9143 1.9386 0.3689
H -1.0526 -5.5276 -3.1131
N -2.5512 -4.2129 -2.6400
H 3.0108 0.0373 0.8646
C 0.1481 1.6788 2.7412
H 0.4069 2.9040 0.4556

### O=C(Nc1cccc2nccnc12)c1ccccc1, C15H11N3O

Rotational constants (GHz): 0.884, 0.204, 0.167

30
O=C(Nc1cccc2nccnc12)c1ccccc1
C 3.5104 0.9027 1.4163
C -0.2202 -1.6179 3.2926
C 1.1089 -0.4015 1.9120
H 4.1061 0.2893 3.3913
C 0.1256 0.7581 -1.4556
N -0.0740 -1.0321 2.1273
H -3.7844 -1.6572 -2.3783
H 4.4365 1.4169 1.2015
O 0.9888 1.4627 -1.9480
H -1.1568 -2.1254 3.4836
C -1.9830 -0.6087 -1.8813
C 2.5047 0.8977 0.4222
C -2.7045 1.1778 -3.8879
C -1.1626 0.4833 -2.1672
C -3.5239 0.0914 -3.5960
C -1.5255 1.3689 -3.1811
C 3.3430 0.2856 2.6275
C -3.1591 -0.8035 -2.5967
C 2.1267 -0.3818 2.8934
H 0.6367 -2.0924 5.2266
C 0.7954 -1.5984 4.2764
C 1.3103 0.2549 0.6590
H -2.9828 1.8722 -4.6676
H -4.4392 -0.0610 -4.1499
H 2.6607 1.3975 -0.5182
H -0.5541 -0.3181 0.1565
H -1.7035 -1.3326 -1.1273
N 0.2396 0.1728 -0.2256
H -0.8672 2.1971 -3.3993
N 1.9473 -0.9982 4.0938

### O=C(Nc1cccc2ncncc12)c1ccsc1, C13H9N3OS

Rotational constants (GHz): 0.927, 0.187, 0.156

27
O=C(Nc1cccc2ncncc12)c1ccsc1
O 2.2487 1.3432 1.0631
H -3.3644 -2.0540 -3.6240
C -2.6202 -1.5217 -3.0473
H -0.8680 -0.7445 2.8726
C -0.7963 -0.2228 -1.5662
N 0.3539 0.1783 0.5259
C -1.0297 0.1009 -2.9243
H 3.2221 0.6079 3.4345
C 0.6531 1.8008 -2.8102
C 2.2651 0.1581 3.6366
C -1.5750 -1.2850 -1.0548
H -0.2872 -0.4908 0.9074
H 1.6443 2.0493 -0.9017
C 1.3401 0.6022 1.3840
H -1.4583 -1.6344 -0.0341
H -0.3550 -1.4498 5.3237
C 1.2146 0.0604 2.7622
H 1.2312 2.5891 -3.2712
N -2.4730 -1.9319 -1.7614
S 1.8988 -0.5322 5.1465
C 0.1834 0.5080 -0.8239
C 0.8980 1.5036 -1.4519
N -1.9627 -0.5686 -3.6568
H -0.4841 1.3521 -4.5813
C 0.0871 -0.5869 3.3523
C -0.2873 1.1287 -3.5437
C 0.3208 -0.9598 4.6439